# Electron affinities of radicals, calculated (isolated molecules, 298.15 K, ±0.6 kcal/mol)

| radical | anion | electron affinity (kcal/mol) |
| --- | --- | --- |
| [CH2]C(=O)Oc1ccc2ccc(C(C)=O)cc2n1 | [CH2-]C(=O)Oc1ccc2ccc(C(C)=O)cc2n1 | 59.7 |
| [CH2]C(=O)c1ccc2ccc(OC(C)=O)nc2c1 | [CH2-]C(=O)c1ccc2ccc(OC(C)=O)nc2c1 | 53.4 |
| [CH2]C(=O)Oc1ccc2ccc(C(N)=O)nc2c1 | [CH2-]C(=O)Oc1ccc2ccc(C(N)=O)nc2c1 | 58.5 |
| CC(=O)Oc1ccc2ccc(C([NH])=O)nc2c1 | CC(=O)Oc1ccc2ccc(C([NH-])=O)nc2c1 | 71.5 |